Geometry, calculated (isolated molecules, Å, at the energy minimum)

28
C10H16O2
H -0.479 2.258 1.477
H -0.579 4.167 -0.573
H -1.804 -2.929 2.645
H 2.021 2.613 0.098
H 1.933 2.715 -2.971
C 0.150 2.191 -0.974
H -0.956 -0.924 1.089
C 0.260 -1.405 -0.587
C 2.349 2.782 -1.974
H -1.323 -3.616 -0.305
H -2.635 -2.582 0.297
C 1.601 2.545 -0.897
C -0.524 -1.802 0.610
O -0.415 3.168 1.173
C 0.441 -0.155 -1.014
H -1.778 2.876 -0.362
C -1.609 -2.901 0.467
C 0.146 -2.703 1.680
H 3.390 3.054 -1.889
H 0.607 -2.217 2.537
H 0.872 -3.369 1.212
H 0.732 -2.188 -1.167
O -0.107 0.917 -0.369
C -0.733 3.156 -0.203
H -0.174 2.168 -2.020
H 1.035 0.079 -1.888
C -1.212 -3.412 1.868
H -1.209 -4.486 2.039
SMILES: C=C[C@H](CO)O/C=C\C1CCC1

20
C6H11NO2
H -1.399 -1.436 2.213
C 1.047 2.305 -0.099
H -1.922 -2.069 -1.329
O -1.553 -0.455 -2.492
C 0.878 1.020 0.209
O 0.466 0.125 -0.753
N 1.662 3.255 0.731
H -0.286 -2.026 -2.010
H -0.149 -2.764 2.513
H 1.191 4.146 0.719
H -1.364 -0.181 0.158
H 0.832 -2.345 0.311
C -0.563 -0.766 -0.307
H -0.849 0.193 -2.578
H 0.788 2.653 -1.090
H 1.768 2.939 1.683
C -0.026 -1.777 0.655
C -0.549 -2.004 1.858
C -1.085 -1.418 -1.573
H 1.114 0.605 1.183
SMILES: C=C[C@H](CO)O/C=C/N

20
C6H11NO2
O -0.209 1.586 1.382
N -2.816 0.590 0.160
H 1.341 -2.235 0.530
H -2.624 -0.325 0.540
C 0.821 -0.165 0.018
C 2.997 -1.311 -0.372
C -1.033 0.245 -1.396
H -3.805 0.775 0.168
H -0.518 0.429 -2.329
H -1.109 1.346 1.124
C 1.744 -1.338 0.075
H 1.225 0.609 -0.639
H 3.407 -0.423 -0.836
H 0.164 -0.348 2.044
C 0.592 0.429 1.401
O -0.441 -0.619 -0.505
C -2.218 0.776 -1.099
H 3.646 -2.171 -0.286
H 1.555 0.719 1.819
H -2.717 1.431 -1.796
SMILES: C=C[C@H](CO)O/C=C\N

25
C8H13NO3
H -0.583 -0.639 2.236
C -1.787 1.027 2.854
H -2.313 0.500 3.647
H -1.690 -2.668 1.683
O -0.707 0.846 0.795
H -0.565 -0.753 -0.544
C -2.465 -0.762 1.234
C -1.331 0.033 1.800
C 3.476 -0.320 -3.432
C -2.503 -2.093 1.258
O 3.508 1.382 -1.754
O -2.686 1.976 2.322
H -3.281 -0.189 0.811
C -0.067 0.143 -0.189
H 1.288 -0.795 -2.229
H -2.234 2.403 1.589
H 2.847 -1.152 -3.743
H -3.348 -2.642 0.869
C 2.926 0.437 -2.250
H 4.464 -0.693 -3.172
H 3.590 0.373 -4.262
N 1.721 -0.010 -1.778
H -0.905 1.514 3.279
C 1.076 0.599 -0.699
H 1.568 1.484 -0.326
SMILES: C=C[C@H](CO)O/C=C/NC(C)=O